## Bond dissociation enthalpies of C=COC(C=C)P(C)C (computed, isolated molecules, 298.15 K, machine-learned potential, ±2 kJ/mol)

bond: radicals formed, bond dissociation enthalpy (kJ/mol)
- C-O: vinyl radical ([CH]=C) + C=CC([O])P(C)C, 378.6
- C-O: C=C[O] + C=C[CH]P(C)C, 203.9
- C-C: C=CO[CH]P(C)C + vinyl radical ([CH]=C), 399.2
- C-P: C=C[CH]OC=C + C[P]C, 232.6
- C-P: C=COC(C=C)[P]C + methyl radical ([CH3]), 313.5
- C-H: [CH]=COC(C=C)P(C)C + hydrogen atom ([H]), 472.7
- C-H: C=[C]OC(C=C)P(C)C + hydrogen atom ([H]), 456.4
- C-H: C=CO[C](C=C)P(C)C + hydrogen atom ([H]), 345.8
- C-H: C=[C]C(OC=C)P(C)C + hydrogen atom ([H]), 455.7
- C-H: [CH]=CC(OC=C)P(C)C + hydrogen atom ([H]), 468.0
- C-H: [CH2]P(C)C(C=C)OC=C + hydrogen atom ([H]), 411.9